# Geometry and vibrations (calculated, isolated molecules, Å, at the energy minimum)

## C#CCC=C=CC#N, C7H5N

Harmonic vibrations (cm^-1): 40, 71, 117, 204, 232, 319, 350, 434, 513, 531, 616, 653, 665, 740, 871, 909, 955, 968, 1045, 1143, 1221, 1294, 1333, 1442, 1476, 2028, 2181, 2281, 3052, 3106, 3166, 3180, 3463
Zero-point energy: 58.0 kcal/mol
Entropy at 298.15 K (vibrations below 60 cm^-1 counted as 60): 379.6 J/(mol K)
Rotational constants (GHz): 10.756, 0.707, 0.688

13
C#CCC=C=CC#N C7H5N
H -0.080 1.612 0.181
C -1.481 -1.671 2.592
H -0.318 -1.042 -1.401
C -0.257 -0.398 -0.532
H 2.772 1.884 -2.935
C 0.988 1.419 -1.618
C -0.269 -1.457 1.860
N -2.446 -1.850 3.206
C -0.270 -0.932 0.656
C -0.158 1.090 -0.771
H -1.072 1.433 -1.257
H 0.655 -1.751 2.339
C 1.936 1.662 -2.320

## C#CCC=C=CC(N)=O, C7H7NO

Harmonic vibrations (cm^-1): 26, 43, 100, 138, 155, 194, 259, 322, 390, 445, 518, 553, 573, 596, 651, 659, 682, 812, 887, 904, 921, 957, 1035, 1096, 1127, 1221, 1277, 1325, 1376, 1437, 1478, 1621, 1758, 2018, 2177, 3053, 3104, 3161, 3195, 3463, 3608, 3748
Zero-point energy: 75.9 kcal/mol
Entropy at 298.15 K (vibrations below 60 cm^-1 counted as 60): 414.0 J/(mol K)
Rotational constants (GHz): 3.606, 0.744, 0.642

16
C#CCC=C=CC(N)=O C7H7NO
O -1.991 0.254 -3.264
C -0.527 -0.131 1.272
H -0.731 -1.053 1.804
H 0.356 1.018 2.845
H 0.314 -0.895 -1.433
C 2.921 -0.509 1.680
H 0.157 -1.012 -3.159
C 1.869 0.076 1.749
C -1.216 0.160 0.201
N -0.215 -0.737 -2.270
C -1.365 -0.018 -2.257
C -1.846 0.429 -0.915
C 0.574 0.753 1.809
H -2.766 0.997 -0.930
H 3.853 -1.013 1.628
H 0.615 1.679 1.237

## C#CCC=C=CC=C, C8H8

Harmonic vibrations (cm^-1): 36, 92, 135, 150, 197, 280, 323, 381, 459, 535, 575, 646, 650, 657, 783, 887, 910, 922, 938, 960, 1020, 1040, 1131, 1188, 1222, 1282, 1314, 1328, 1412, 1475, 1483, 1670, 2012, 2177, 3045, 3100, 3144, 3150, 3153, 3176, 3246, 3463
Zero-point energy: 79.7 kcal/mol
Entropy at 298.15 K (vibrations below 60 cm^-1 counted as 60): 388.3 J/(mol K)
Rotational constants (GHz): 5.889, 0.744, 0.686

16
C#CCC=C=CC=C C8H8
C -0.992 2.336 2.658
C 1.165 -1.126 -2.580
H -0.773 -0.582 -1.987
H -1.822 -0.117 1.908
H 0.526 1.836 1.293
C -0.036 -1.356 -1.778
C 2.169 -0.941 -3.221
H -0.476 -2.312 -2.069
C -0.317 -0.593 0.567
C 0.272 -1.375 -0.298
C -0.390 1.526 1.781
H 1.023 -2.080 0.039
C -0.906 0.209 1.427
H -1.908 2.042 3.154
H -0.583 3.306 2.898
H 3.049 -0.774 -3.791